Calculated conformers of CP(C)OC(=O)c1coc([C@@H](O)c2ccccc2)c1 (isolated molecules, atoms numbered as in the SMILES, hydrogens last, ±0.004 eV)

conformer: shape, energy above the lowest (eV)
1: C1-P2-O4-C5 77°; P2-O4-C5-O6 -8°; O4-C5-C7-C8 -2°; O9-C10-C11-O12 59°; C10-C11-O12-H28 -50°, 0.000
2: C1-P2-O4-C5 -177°; P2-O4-C5-O6 9°; O4-C5-C7-C8 1°; O9-C10-C11-O12 60°; C10-C11-O12-H28 -50°, 0.001
3: C1-P2-O4-C5 77°; P2-O4-C5-O6 -8°; O4-C5-C7-C8 178°; O9-C10-C11-O12 172°; C10-C11-O12-H28 167°, 0.032
4: C1-P2-O4-C5 77°; P2-O4-C5-O6 -10°; O4-C5-C7-C8 -4°; O9-C10-C11-O12 175°; C10-C11-O12-H28 86°, 0.034